**Calculated deprotonation enthalpies (isolated molecules, 298.15 K, from a machine-learned potential, ±0.03 eV)**

C#CCC(=O)c1cccc(-c2ccccc2)c1

ion formed,atom,deprotonation enthalpy (eV)
C#C[CH-]C(=O)c1cccc(-c2ccccc2)c1,C,14.934
[C-]#CCC(=O)c1cccc(-c2ccccc2)c1,C,15.935

C#CCC(=O)c1cccc(C(C)(C)C)c1

ion formed,atom,deprotonation enthalpy (eV)
C#C[CH-]C(=O)c1cccc(C(C)(C)C)c1,C,15.025
[C-]#CCC(=O)c1cccc(C(C)(C)C)c1,C,16.004

C#CCC(=O)c1cccc(C(C)=O)c1

ion formed,atom,deprotonation enthalpy (eV)
C#C[CH-]C(=O)c1cccc(C(C)=O)c1,C,14.755
C#CCC(=O)c1cccc(C([CH2-])=O)c1,C,15.388
[C-]#CCC(=O)c1cccc(C(C)=O)c1,C,15.793

C#CCC(=O)c1cccc(C(C)C)c1

ion formed,atom,deprotonation enthalpy (eV)
C#C[CH-]C(=O)c1cccc(C(C)C)c1,C,15.008
[C-]#CCC(=O)c1cccc(C(C)C)c1,C,16.025

C#CCC(=O)c1cccc(C(N)=O)c1

ion formed,atom,deprotonation enthalpy (eV)
C#C[CH-]C(=O)c1cccc(C(N)=O)c1,C,14.665
C#CCC(=O)c1cccc(C([NH-])=O)c1,N,15.026
[C-]#CCC(=O)c1cccc(C(N)=O)c1,C,15.514

C#CCC(=O)c1cccc(CN)c1

ion formed,atom,deprotonation enthalpy (eV)
C#C[CH-]C(=O)c1cccc(CN)c1,C,14.935
[C-]#CCC(=O)c1cccc(CN)c1,C,15.944
C#CCC(=O)c1cccc(C[NH-])c1,N,16.623

C#CCC(=O)c1cccc(CO)c1

ion formed,atom,deprotonation enthalpy (eV)
C#C[CH-]C(=O)c1cccc(CO)c1,C,14.884
C#CCC(=O)c1cccc(C[O-])c1,O,15.638
[C-]#CCC(=O)c1cccc(CO)c1,C,16.021

C#CCC(=O)c1cccc(N(C)C)c1

ion formed,atom,deprotonation enthalpy (eV)
C#C[CH-]C(=O)c1cccc(N(C)C)c1,C,15.065
[C-]#CCC(=O)c1cccc(N(C)C)c1,C,16.018